# Reaction thermochemistry, calculated (gas phase, 298.15 K, ±0.6 kcal/mol)

reaction	heat of reaction (kcal/mol)	ΔG (kcal/mol)
CC(N)(C#N)C1CCC1 + chlorine, ClCl = CC(N)(C#N)C1CC(Cl)C1 + hydrogen chloride, Cl	-31.2	-30.7
CC(N)(C#N)C1CCC1 + methane, C = acetonitrile, CC#N + CC(N)C1CCC1	4.3	2.8
CC(N)(C#N)C1CCC1 + methane, C = hydrogen cyanide, C#N + CC(C)(N)C1CCC1	9.5	9.3
CC(N)(C#N)C1CCC1 + hydrogen, [H][H] = CCCCC(C)(N)C#N	-32.1	-25.0
CC(N)(C#N)CCO + chlorine, ClCl = CC(N)(C#N)C(Cl)CO + hydrogen chloride, Cl	-28.4	-28.0
CC(N)(C#N)CCO + water, O = CC(N)(CCO)C(N)=O	-20.7	-9.5
CC(N)(C#N)CCO + methane, C = acetonitrile, CC#N + CC(N)CCO	1.6	0.2
CC(N)(C#N)CCO + methane, C = CCC(C)(N)C#N + methanol, CO	6.2	3.7